Bond lengths and angles (computed, gas phase, atoms numbered as in the SMILES, hydrogens last)

CC(C)(C)c1coc(S)n1:

bond: length (Å)
- C1-C2: 1.525
- C2-C3: 1.531
- C2-C4: 1.530
- C2-C5: 1.498
- C5:C6: 1.350
- C6:O7: 1.379
- O7:C8: 1.347
- C8-S9: 1.742
- C8:N10: 1.290
- N10:C5: 1.401

angle: value (degrees)
- C1-C2-C3: 109.8
- C1-C2-C4: 109.8
- C1-C2-C5: 110.0
- C3-C2-C4: 109.4
- C3-C2-C5: 108.9
- C4-C2-C5: 108.9
- C2-C5-C6: 130.5
- C2-C5-N10: 121.0
- C6-C5-N10: 108.5
- C5-C6-O7: 108.4
- C6-O7-C8: 103.6
- O7-C8-S9: 115.6
- O7-C8-N10: 115.4
- S9-C8-N10: 129.0

O[C@H](/C=C/C(F)(F)F)c1ccc(Cl)cc1:

bond: length (Å)
- O1-C2: 1.417
- C2-C3: 1.497
- C3=C4: 1.328
- C4-C5: 1.488
- C5-F6: 1.341
- C5-F7: 1.336
- C5-F8: 1.341
- C2-C9: 1.513
- C9:C10: 1.390
- C10:C11: 1.392
- C11:C12: 1.386
- C12-Cl13: 1.730
- C12:C14: 1.391
- C14:C15: 1.386
- C15:C9: 1.395

angle: value (degrees)
- O1-C2-C3: 108.2
- O1-C2-C9: 111.9
- C3-C2-C9: 110.7
- C2-C3-C4: 123.6
- C3-C4-C5: 122.4
- C4-C5-F6: 111.2
- C4-C5-F7: 113.2
- C4-C5-F8: 111.2
- F6-C5-F7: 107.2
- F6-C5-F8: 106.6
- F7-C5-F8: 107.2
- C2-C9-C10: 120.9
- C2-C9-C15: 119.8
- C10-C9-C15: 119.3

O[C@H](/C=C\C(F)(F)F)c1ccc(Cl)cc1:

bond: length (Å)
- O1-C2: 1.420
- C2-C3: 1.505
- C3=C4: 1.332
- C4-C5: 1.497
- C5-F6: 1.334
- C5-F7: 1.343
- C5-F8: 1.343
- C2-C9: 1.509
- C9:C10: 1.394
- C10:C11: 1.388
- C11:C12: 1.389
- C12-Cl13: 1.732
- C12:C14: 1.387
- C14:C15: 1.391
- C15:C9: 1.391

angle: value (degrees)
- O1-C2-C3: 109.3
- O1-C2-C9: 108.6
- C3-C2-C9: 109.4
- C2-C3-C4: 126.7
- C3-C4-C5: 123.8
- C4-C5-F6: 110.7
- C4-C5-F7: 112.7
- C4-C5-F8: 112.4
- F6-C5-F7: 107.1
- F6-C5-F8: 107.1
- F7-C5-F8: 106.4
- C2-C9-C10: 119.1
- C2-C9-C15: 121.4
- C10-C9-C15: 119.5

c1cc2c(cn1)[C@H]1NCNC[C@H]1CNCO2:

bond: length (Å)
- C1:C2: 1.383
- C2:C3: 1.394
- C3:C4: 1.397
- C4:C5: 1.404
- C5:N6: 1.332
- C4-C7: 1.520
- C7-N8: 1.469
- N8-C9: 1.444
- C9-N10: 1.458
- N10-C11: 1.456
- C11-C12: 1.529
- C12-C13: 1.545
- C13-N14: 1.457
- N14-C15: 1.416
- C15-O16: 1.455
- N6:C1: 1.336
- C12-C7: 1.539
- O16-C3: 1.369

angle: value (degrees)
- C2-C1-N6: 123.1
- C1-C2-C3: 119.3
- C2-C3-C4: 119.2
- C2-C3-O16: 117.9
- C4-C3-O16: 122.9
- C3-C4-C5: 115.9
- C3-C4-C7: 126.4
- C5-C4-C7: 117.6
- C4-C5-N6: 125.7
- C5-N6-C1: 116.7
- C4-C7-N8: 108.6
- C4-C7-C12: 117.1
- N8-C7-C12: 111.8
- C7-N8-C9: 111.7

c1cc2c(cn1)[C@H]1NCNC[C@@H]1CNCO2:

bond: length (Å)
- C1:C2: 1.388
- C2:C3: 1.389
- C3:C4: 1.395
- C4:C5: 1.395
- C5:N6: 1.336
- C4-C7: 1.500
- C7-N8: 1.463
- N8-C9: 1.453
- C9-N10: 1.450
- N10-C11: 1.456
- C11-C12: 1.524
- C12-C13: 1.530
- C13-N14: 1.457
- N14-C15: 1.413
- C15-O16: 1.455
- N6:C1: 1.336
- C12-C7: 1.533
- O16-C3: 1.368

angle: value (degrees)
- C2-C1-N6: 123.8
- C1-C2-C3: 118.4
- C2-C3-C4: 119.2
- C2-C3-O16: 119.8
- C4-C3-O16: 121.0
- C3-C4-C5: 117.2
- C3-C4-C7: 120.5
- C5-C4-C7: 122.3
- C4-C5-N6: 124.5
- C5-N6-C1: 116.9
- C4-C7-N8: 111.2
- C4-C7-C12: 112.0
- N8-C7-C12: 107.9
- C7-N8-C9: 110.3

CP(C)c1cc(-c2ccc(Cl)cc2)no1:

bond: length (Å)
- C1-P2: 1.837
- P2-C3: 1.837
- P2-C4: 1.818
- C4:C5: 1.357
- C5:C6: 1.425
- C6-C7: 1.467
- C7:C8: 1.397
- C8:C9: 1.386
- C9:C10: 1.390
- C10-Cl11: 1.729
- C10:C12: 1.387
- C12:C13: 1.389
- C6:N14: 1.314
- N14:O15: 1.387
- O15:C4: 1.354
- C13:C7: 1.394

angle: value (degrees)
- C1-P2-C3: 99.4
- C1-P2-C4: 98.7
- C3-P2-C4: 99.0
- P2-C4-C5: 130.9
- P2-C4-O15: 120.0
- C5-C4-O15: 109.1
- C4-C5-C6: 104.5
- C5-C6-C7: 128.6
- C5-C6-N14: 110.9
- C7-C6-N14: 120.5
- C6-C7-C8: 120.6
- C6-C7-C13: 120.3
- C8-C7-C13: 119.1
- C7-C8-C9: 120.6